A relaxed molecule: calculated positions (Å); atoms in the order of the SMILES, hydrogens last

Positions:
C1 2.293 -3.166 -0.239
C2 1.436 -1.989 -0.153
C3 0.727 -1.012 -0.081
C4 -0.109 0.144 0.007
C5 0.019 1.187 -0.916
C6 -0.789 2.311 -0.833
C7 -1.731 2.395 0.183
Cl8 -2.739 3.797 0.294
C9 -1.878 1.373 1.113
C10 -1.067 0.252 1.021
H11 2.889 -3.274 0.666
H12 1.696 -4.068 -0.363
H13 2.971 -3.087 -1.086
H14 0.758 1.110 -1.701
H15 -0.690 3.117 -1.545
H16 -2.616 1.461 1.896
H17 -1.170 -0.549 1.739

Bonds of each atom but hydrogen, with their lengths:
C1: C2 1.458, H11 1.089, H12 1.089, H13 1.088
C2: C1 1.458, C3 1.209
C3: C2 1.209, C4 1.429
C4: C3 1.429, C5 1.399, C10 1.399
C5: C4 1.399, C6 1.387, H14 1.081
C6: C5 1.387, C7 1.388, H15 1.080
C7: C6 1.388, Cl8 1.730, C9 1.390
Cl8: C7 1.730
C9: C7 1.390, C10 1.387, H16 1.080
C10: C4 1.399, C9 1.387, H17 1.081

Triple bond: C2#C3
Aromatic bonds: C4:C5, C4:C10, C5:C6, C6:C7, C7:C9, C9:C10

SMILES: CC#Cc1ccc(Cl)cc1